Computed conformers (gas phase, atoms numbered as in the SMILES, hydrogens last, ±0.4 kJ/mol):

CCO[C@]1(C(=O)OCCO)SCC[C@@H]1C(=O)O:

conformer	shape	ΔE (kJ/mol)
1	C1-C2-O3-C4 -150°; C2-O3-C4-C5 74°; O3-C4-C5-O6 -22°; C4-C5-O7-C8 -176°; C5-O7-C8-C9 115°; hydrogen bond O10-H···O16 1.97 Å	0.0
2	C1-C2-O3-C4 179°; C2-O3-C4-C5 73°; O3-C4-C5-O6 -18°; C4-C5-O7-C8 -176°; C5-O7-C8-C9 -70°; hydrogen bond O10-H···O6 1.94 Å	5.8
3	C1-C2-O3-C4 146°; C2-O3-C4-C5 66°; O3-C4-C5-O6 -23°; C4-C5-O7-C8 177°; C5-O7-C8-C9 -83°	12.0
4	C1-C2-O3-C4 -159°; C2-O3-C4-C5 80°; O3-C4-C5-O6 163°; C4-C5-O7-C8 176°; C5-O7-C8-C9 86°	15.4
5	C1-C2-O3-C4 148°; C2-O3-C4-C5 65°; O3-C4-C5-O6 -27°; C4-C5-O7-C8 180°; C5-O7-C8-C9 170°	17.4

CC(=O)Nc1ccc2c(C3CC3)c[nH]c2c1:

conformer	shape	ΔE (kJ/mol)
1	C1-C2-N4-C5 176°; C2-N4-C5-C6 -175°; C8-C9-C10-C11 -151°	0.0
2	C1-C2-N4-C5 177°; C2-N4-C5-C6 -177°; C8-C9-C10-C11 36°	2.7
3	C1-C2-N4-C5 178°; C2-N4-C5-C6 0°; C8-C9-C10-C11 149°	7.9
4	C1-C2-N4-C5 -2°; C2-N4-C5-C6 -123°; C8-C9-C10-C11 149°	11.7

NCCNC(=O)[C@H](N)C(F)(F)F:

conformer	shape	ΔE (kJ/mol)
1	H13-N1-C2-C3 171°; N1-C2-C3-N4 -57°; C2-C3-N4-C5 -150°; C3-N4-C5-O6 2°; N4-C5-C7-N8 -14°	0.0
2	H13-N1-C2-C3 77°; N1-C2-C3-N4 56°; C2-C3-N4-C5 128°; C3-N4-C5-O6 9°; N4-C5-C7-N8 -162°	1.0
3	H13-N1-C2-C3 -76°; N1-C2-C3-N4 -58°; C2-C3-N4-C5 -131°; C3-N4-C5-O6 -6°; N4-C5-C7-N8 24°	2.1
4	H13-N1-C2-C3 57°; N1-C2-C3-N4 60°; C2-C3-N4-C5 78°; C3-N4-C5-O6 7°; N4-C5-C7-N8 -152°	5.0
5	H13-N1-C2-C3 -57°; N1-C2-C3-N4 -60°; C2-C3-N4-C5 -78°; C3-N4-C5-O6 -7°; N4-C5-C7-N8 23°	5.1

C=C[C@]1(N)NC[C@]2(Cl)OCC[C@H]2[C@H]1NN:

conformer	shape	ΔE (kJ/mol)
1	C1-C2-C3-N4 101°; C2-C3-N4-H19 -65°; C12-C13-N14-N15 -128°; C13-N14-N15-H31 39°; C2 on C3 axial; N4 on C3 equatorial; Cl8 on C7 axial; O9 on C7 equatorial; C11 on C12 equatorial; N14 on C13 axial	0.0
2	C1-C2-C3-N4 96°; C2-C3-N4-H19 -17°; C12-C13-N14-N15 -69°; C13-N14-N15-H31 -147°; C2 on C3 axial; N4 on C3 equatorial; Cl8 on C7 axial; O9 on C7 equatorial; C11 on C12 equatorial; N14 on C13 axial	7.0
3	C1-C2-C3-N4 -104°; C2-C3-N4-H19 -72°; C12-C13-N14-N15 -87°; C13-N14-N15-H31 98°; C2 on C3 axial; N4 on C3 equatorial; Cl8 on C7 axial; O9 on C7 equatorial; C11 on C12 equatorial; N14 on C13 axial	9.7
4	C1-C2-C3-N4 -102°; C2-C3-N4-H19 -67°; C12-C13-N14-N15 -82°; C13-N14-N15-H31 151°; C2 on C3 axial; N4 on C3 equatorial; Cl8 on C7 axial; O9 on C7 equatorial; C11 on C12 equatorial; N14 on C13 axial; hydrogen bond N14-H···N4 2.14 Å	14.4
5	C1-C2-C3-N4 -100°; C2-C3-N4-H19 -68°; C12-C13-N14-N15 -77°; C13-N14-N15-H31 -26°; C2 on C3 axial; N4 on C3 equatorial; Cl8 on C7 axial; O9 on C7 equatorial; C11 on C12 equatorial; N14 on C13 axial; hydrogen bond N14-H···N4 2.15 Å	17.0